# Computed bond lengths and angles of CSCC(=O)OC(=O)CC=O (gas phase, atoms numbered as in the SMILES, hydrogens last)

bond	length (Å)
C1-S2	1.802
S2-C3	1.801
C3-C4	1.509
C4=O5	1.190
C4-O6	1.393
O6-C7	1.365
C7=O8	1.198
C7-C9	1.499
C9-C10	1.509
C10=O11	1.205

angle	value (degrees)
C1-S2-C3	98.8
S2-C3-C4	113.2
C3-C4-O5	124.5
C3-C4-O6	117.1
O5-C4-O6	118.1
C4-O6-C7	120.5
O6-C7-O8	123.8
O6-C7-C9	110.4
O8-C7-C9	125.8
C7-C9-C10	112.3
C9-C10-O11	122.5